Bond strengths (computed, gas phase, 298.15 K, from a machine-learned potential, ±2 kJ/mol)

CS(=O)(=O)c1ccnc(C2CC2)n1

bond  radicals formed                                      bond dissociation enthalpy (kJ/mol)
C-S   methyl radical ([CH3]) + O=[S](=O)c1ccnc(C2CC2)n1    306
C-S   C[S](=O)=O + [c]1ccnc(C2CC2)n1                       310
C-H   CS(=O)(=O)c1ccnc([C]2CC2)n1 + hydrogen atom ([H])    432
C-H   [CH2]S(=O)(=O)c1ccnc(C2CC2)n1 + hydrogen atom ([H])  439
C-H   CS(=O)(=O)c1c[c]nc(C2CC2)n1 + hydrogen atom ([H])    446
C-H   CS(=O)(=O)c1ccnc(C2[CH]C2)n1 + hydrogen atom ([H])   457
C-C   CS(=O)(=O)c1ccn[c]n1 + [CH]1CC1                      483
C-H   CS(=O)(=O)c1[c]cnc(C2CC2)n1 + hydrogen atom ([H])    492

CS(=O)(=O)c1ccnc(C=O)n1

bond  radicals formed                                    bond dissociation enthalpy (kJ/mol)
C-S   C[S](=O)=O + O=Cc1n[c]ccn1                         310
C-S   methyl radical ([CH3]) + O=Cc1nccc([S](=O)=O)n1    312
C-C   CS(=O)(=O)c1ccn[c]n1 + formyl radical ([CH]=O)     385
C-H   CS(=O)(=O)c1ccnc([C]=O)n1 + hydrogen atom ([H])    386
C-H   [CH2]S(=O)(=O)c1ccnc(C=O)n1 + hydrogen atom ([H])  439
C-H   CS(=O)(=O)c1c[c]nc(C=O)n1 + hydrogen atom ([H])    453
C-H   CS(=O)(=O)c1[c]cnc(C=O)n1 + hydrogen atom ([H])    490